Calculated geometry (isolated molecules, Å, at the energy minimum):

O=C(COC(=O)[C@H]1CCC[C@H]2CCN[C@H]21)N[C@H]1CCCCS1, C16H26N2O3S

48
O=C(COC(=O)[C@H]1CCC[C@H]2CCN[C@H]21)N[C@H]1CCCCS1
O -0.7231 0.4748 3.8986
C -0.2279 0.4361 2.7834
C 1.2773 0.5291 2.6200
O 1.6122 0.9996 1.3137
C 2.3900 0.2077 0.5455
O 2.9158 -0.7990 0.9461
C 2.4884 0.7660 -0.8541
C 3.9531 0.8223 -1.3523
C 4.2943 -0.2360 -2.4037
C 3.6371 -1.5642 -2.0543
C 2.1252 -1.4327 -2.2029
C 1.2786 -2.4144 -1.3978
C -0.0786 -1.7362 -1.3762
N 0.2579 -0.3116 -1.1741
C 1.5742 -0.0449 -1.7978
N -0.9365 0.2987 1.6432
C -2.3806 0.3213 1.6973
C -2.9214 1.7444 1.7584
C -4.4412 1.7907 1.8681
C -5.1384 1.1407 0.6790
C -4.7605 -0.3239 0.5296
S -2.9924 -0.5732 0.2385
H 1.6481 1.2413 3.3510
H 1.7307 -0.4444 2.7957
H 2.0792 1.7740 -0.8015
H 4.6134 0.6841 -0.4957
H 4.1553 1.8168 -1.7491
H 3.9510 0.0867 -3.3909
H 5.3776 -0.3381 -2.4677
H 4.0015 -2.3628 -2.7013
H 3.8862 -1.8299 -1.0264
H 1.8749 -1.5624 -3.2606
H 1.6737 -2.5052 -0.3860
H 1.2423 -3.4050 -1.8480
H -0.5989 -1.8998 -2.3258
H -0.7235 -2.0864 -0.5730
H -0.4580 0.2799 -1.5738
H 1.4570 0.5660 -2.6968
H -0.4516 0.2807 0.7483
H -2.6887 -0.2221 2.5919
H -2.4694 2.2249 2.6281
H -2.5882 2.2780 0.8647
H -4.7481 1.2831 2.7874
H -4.7640 2.8280 1.9619
H -4.8795 1.6730 -0.2388
H -6.2213 1.2110 0.8044
H -5.2565 -0.7795 -0.3264
H -5.0464 -0.8873 1.4199

Rotational constants (GHz): 0.485, 0.156, 0.133

O=C(CS)OC(=O)Cc1ccc(F)cc1, C10H9FO3S

24
O=C(CS)OC(=O)Cc1ccc(F)cc1
O 1.7478 1.3531 1.1496
C 1.0423 1.7247 0.2569
C -0.2318 2.5125 0.3844
S -0.4096 3.3679 1.9585
O 1.2847 1.4541 -1.0570
C 2.0828 0.3576 -1.4019
O 2.8233 0.4703 -2.3252
C 1.8276 -0.9197 -0.6328
C 0.3716 -1.1494 -0.3181
C -0.0755 -1.2269 0.9986
C -1.4231 -1.4217 1.2875
C -2.3122 -1.5334 0.2356
F -3.6134 -1.7189 0.5026
C -1.9065 -1.4604 -1.0861
C -0.5575 -1.2689 -1.3533
H -1.0484 1.8076 0.2153
H -0.2751 3.2569 -0.4071
H 0.0374 2.3545 2.7072
H 2.4113 -0.8740 0.2848
H 2.2339 -1.7170 -1.2525
H 0.6332 -1.1223 1.8086
H -1.7825 -1.4849 2.3035
H -2.6351 -1.5541 -1.8771
H -0.2253 -1.2074 -2.3820

Rotational constants (GHz): 0.599, 0.443, 0.295